**Enthalpies of homolysis (calculated, gas phase, 298.15 K, from a machine-learned potential, ±0.6 kcal/mol)**

C(=Cc1ncc[nH]1)c1cnn[nH]1

| bond | radicals formed | enthalpy of homolysis (kcal/mol) |
| --- | --- | --- |
| N-H | C1=CN=C(C=Cc2cnn[nH]2)[N]1 + [H] | 89.1 |
| N-H | C(=Cc1ncc[nH]1)C1=CN=N[N]1 + [H] | 99.7 |
| C-H | [C](=Cc1ncc[nH]1)c1cnn[nH]1 + [H] | 109.6 |
| C-H | [C](=Cc1cnn[nH]1)c1ncc[nH]1 + [H] | 110.5 |
| C-H | [c]1c[nH]c(C=Cc2cnn[nH]2)n1 + [H] | 118.7 |
| C-H | [c]1nn[nH]c1C=Cc1ncc[nH]1 + [H] | 118.8 |
| C-H | [c]1cnc(C=Cc2cnn[nH]2)[nH]1 + [H] | 121.4 |
| C-C | [CH]=Cc1cnn[nH]1 + [c]1ncc[nH]1 | 130.1 |
| C-C | [CH]=Cc1ncc[nH]1 + [c]1cnn[nH]1 | 132.3 |

C(=Cc1ncnn1CSc1ccccc1)c1ncsn1

| bond | radicals formed | enthalpy of homolysis (kcal/mol) |
| --- | --- | --- |
| C-S | [CH2]n1ncnc1C=Cc1ncsn1 + [S]c1ccccc1 | 63.5 |
| C-N | C(=Cc1ncsn1)C1=NC=N[N]1 + [CH2]Sc1ccccc1 | 81.8 |
| C-S | [S]Cn1ncnc1C=Cc1ncsn1 + [c]1ccccc1 | 91.0 |
| C-H | [CH](Sc1ccccc1)n1ncnc1C=Cc1ncsn1 + [H] | 93.6 |
| C-H | [C](=Cc1ncsn1)c1ncnn1CSc1ccccc1 + [H] | 110.5 |
| C-H | [c]1nc(C=Cc2ncnn2CSc2ccccc2)ns1 + [H] | 112.3 |
| C-H | [c]1cccc(SCn2ncnc2C=Cc2ncsn2)c1 + [H] | 112.7 |
| C-H | [c]1ccc(SCn2ncnc2C=Cc2ncsn2)cc1 + [H] | 113.1 |
| C-H | [c]1ccccc1SCn1ncnc1C=Cc1ncsn1 + [H] | 113.3 |
| C-H | [C](=Cc1ncnn1CSc1ccccc1)c1ncsn1 + [H] | 113.6 |
| C-H | [c]1nc(C=Cc2ncsn2)n(CSc2ccccc2)n1 + [H] | 118.3 |
| C-C | [CH]=Cc1ncnn1CSc1ccccc1 + [c]1ncsn1 | 124.7 |
| C-C | [CH]=Cc1ncsn1 + [c]1ncnn1CSc1ccccc1 | 129.3 |

C(=NC1CC1)N1CSC2CCCCC2C1

| bond | radicals formed | enthalpy of homolysis (kcal/mol) |
| --- | --- | --- |
| C-N | [N]=CN1CSC2CCCCC2C1 + [CH]1CC1 | 90.9 |
| C-N | [CH]=NC1CC1 + C1CCC2SC[N]CC2C1 | 92.2 |
| C-H | [CH]1SC2CCCCC2CN1C=NC1CC1 + [H] | 92.4 |
| C-H | [CH]1C2CCCCC2SCN1C=NC1CC1 + [H] | 94.0 |
| C-H | C(=NC1CC1)N1CS[C]2CCCCC2C1 + [H] | 95.2 |
| C-H | [CH]1CCCC2CN(C=NC3CC3)CSC12 + [H] | 100.1 |
| C-H | C(=NC1CC1)N1CSC2CCCC[C]2C1 + [H] | 100.2 |
| C-H | [CH]1CCC2CN(C=NC3CC3)CSC2C1 + [H] | 100.8 |
| C-H | [CH]1CCC2SCN(C=NC3CC3)CC2C1 + [H] | 101.9 |
| C-H | [C](=NC1CC1)N1CSC2CCCCC2C1 + [H] | 101.9 |
| C-H | [CH]1CCCC2SCN(C=NC3CC3)CC12 + [H] | 102.8 |
| C-H | C(=N[C]1CC1)N1CSC2CCCCC2C1 + [H] | 105.6 |
| C-H | [CH]1CC1N=CN1CSC2CCCCC2C1 + [H] | 108.5 |